Deprotonation enthalpies (computed, gas phase, 298.15 K, ±1.9 kJ/mol)

CC(=O)NC(C)C(=O)O:

ion formed,atom,deprotonation enthalpy (kJ/mol)
CC(=O)NC(C)C(=O)[O-],O,1388
CC(=O)[N-]C(C)C(=O)O,N,1416
CC(=O)N[C-](C)C(=O)O,C,1499

CC(=O)OC(C)C(=O)O:

ion formed,atom,deprotonation enthalpy (kJ/mol)
CC(=O)OC(C)C(=O)[O-],O,1412
[CH2-]C(=O)OC(C)C(=O)O,C,1461
CC(=O)O[C-](C)C(=O)O,C,1517

CC(B(O)O)C(=O)O:

ion formed,atom,deprotonation enthalpy (kJ/mol)
CC(B(O)O)C(=O)[O-],O,1396
CC(B([O-])O)C(=O)O,O,1400
C[C-](B(O)O)C(=O)O,C,1454

CC(C#N)C(=O)O:

ion formed,atom,deprotonation enthalpy (kJ/mol)
CC(C#N)C(=O)[O-],O,1383
C[C-](C#N)C(=O)O,C,1417

CC(C(=O)O)C(=O)O:

ion formed,atom,deprotonation enthalpy (kJ/mol)
CC(C(=O)[O-])C(=O)O,O,1337
C[C-](C(=O)O)C(=O)O,C,1393

CC(C(=O)O)C(C)(C)C:

ion formed,atom,deprotonation enthalpy (kJ/mol)
CC(C(=O)[O-])C(C)(C)C,O,1439
C[C-](C(=O)O)C(C)(C)C,C,1545

CC(C(=O)O)C(F)(F)F:

ion formed,atom,deprotonation enthalpy (kJ/mol)
CC(C(=O)[O-])C(F)(F)F,O,1401
C[C-](C(=O)O)C(F)(F)F,C,1475

CC(C(=O)O)C1CCC1:

ion formed,atom,deprotonation enthalpy (kJ/mol)
CC(C(=O)[O-])C1CCC1,O,1441
C[C-](C(=O)O)C1CCC1,C,1540

CC(C(=O)O)C1CO1:

ion formed,atom,deprotonation enthalpy (kJ/mol)
CC(C(=O)[O-])C1CO1,O,1422
C[C-](C(=O)O)C1CO1,C,1502

CC(C(=O)O)S(C)=O:

ion formed,atom,deprotonation enthalpy (kJ/mol)
CC(C(=O)[O-])S(C)=O,O,1393
C[C-](C(=O)O)S(C)=O,C,1458
[CH2-]S(=O)C(C)C(=O)O,C,1487

CC(C(=O)O)[N+](=O)[O-]:

ion formed,atom,deprotonation enthalpy (kJ/mol)
C[C-](C(=O)O)[N+](=O)[O-],C,1344
CC(C(=O)[O-])[N+](=O)[O-],O,1369

CC(C)CCC(=O)O:

ion formed,atom,deprotonation enthalpy (kJ/mol)
CC(C)CCC(=O)[O-],O,1444
CC(C)C[CH-]C(=O)O,C,1536